Distorted molecules: calculated positions (Å) and forces (eV/Å, ±0.009); atoms in the order of the SMILES, hydrogens last

O=C(/C=C/[C@@H](O)S)C(F)(F)F:

Energy above the relaxed shape: 0.94 eV

{"atoms": ["O", "C", "C", "C", "C", "O", "S", "C", "F", "F", "F", "H", "H", "H", "H", "H"],
 "positions": [[-0.47, -2.37, -0.9], [-0.34, -1.22, -1.23], [0.08, -0.11, -0.36], [0.38, -0.36, 0.92], [0.79, 0.69, 1.89], [0.97, 1.91, 1.23], [-0.42, 0.79, 3.26], [-0.67, -0.94, -2.78], [-1.59, 0.11, -2.73], [-1.0, -1.84, -3.43], [0.47, -0.27, -3.24], [0.15, 0.89, -0.77], [0.31, -1.37, 1.3], [1.71, 0.37, 2.4], [1.06, 2.6, 1.89], [-1.48, 0.98, 2.46]],
 "forces": [[0.07, -0.26, 0.46], [-0.51, -0.8, -1.48], [-0.05, 0.17, -0.32], [-0.02, -0.08, -0.06], [-0.03, 0.0, -0.03], [0.01, 0.01, 0.02], [0.01, 0.0, 0.01], [3.87, 10.2, 7.91], [-0.04, -1.19, -0.63], [-2.64, -6.95, -5.39], [-0.67, -1.08, -0.48], [-0.01, -0.03, -0.02], [0.0, 0.0, 0.01], [0.01, 0.0, 0.01], [0.0, -0.01, -0.01], [-0.01, 0.0, -0.01]]}

C[C@@H](CCl)OS(C)(=O)=O:

Energy above the relaxed shape: 0.24 eV

{"atoms": ["C", "C", "C", "Cl", "O", "S", "C", "O", "O", "H", "H", "H", "H", "H", "H", "H", "H", "H"],
 "positions": [[1.8, -1.12, -0.58], [0.63, -0.23, -0.61], [-0.06, -0.26, -2.01], [-1.34, 0.94, -2.19], [-0.39, -0.7, 0.29], [-0.5, -0.01, 1.73], [-1.62, 1.32, 1.41], [-1.15, -0.96, 2.57], [0.75, 0.55, 2.05], [2.56, -0.77, -1.25], [2.2, -1.04, 0.4], [1.52, -2.12, -0.79], [0.81, 0.83, -0.39], [0.66, -0.01, -2.78], [-0.5, -1.2, -2.21], [-1.76, 1.83, 2.39], [-1.2, 1.99, 0.73], [-2.53, 0.88, 1.05]],
 "forces": [[0.73, 1.13, 0.65], [-2.06, 0.84, -1.72], [0.97, 0.66, 0.47], [-0.3, 0.3, 0.19], [-0.12, -0.14, 0.73], [-1.14, -0.14, -0.78], [-0.19, -0.43, 2.2], [0.21, 0.05, -0.14], [1.09, 0.25, 0.45], [0.2, -0.01, -0.45], [0.38, -0.31, 0.63], [-0.27, -1.19, -0.31], [0.49, -0.2, 0.14], [0.16, -0.11, 0.08], [-0.28, -0.92, -0.03], [0.0, -0.57, -0.88], [0.6, 0.82, -1.09], [-0.48, -0.04, -0.16]]}

C=CCN/C=C/c1ccc(F)cc1:

Energy above the relaxed shape: 6.68 eV

{"atoms": ["C", "C", "C", "N", "C", "C", "C", "C", "C", "C", "F", "C", "C", "H", "H", "H", "H", "H", "H", "H", "H", "H", "H", "H", "H"],
 "positions": [[4.39, 1.59, 1.94], [3.62, 0.45, 1.94], [2.52, 0.37, 0.95], [1.13, 0.2, 1.74], [0.05, 0.09, 1.11], [-0.07, -0.15, -0.28], [-1.45, -0.33, -0.85], [-2.36, -0.82, -0.24], [-3.68, -1.17, -0.8], [-3.76, -0.95, -2.16], [-5.03, -1.16, -2.86], [-2.6, -0.36, -2.81], [-1.63, -0.15, -2.21], [4.24, 2.25, 1.28], [5.38, 1.61, 2.69], [3.75, -0.53, 2.62], [2.54, 1.13, 0.29], [2.65, -0.43, 0.38], [1.18, 0.87, 2.45], [-0.87, 0.12, 1.68], [0.75, -0.11, -0.85], [-2.29, -1.08, 0.92], [-4.53, -1.59, -0.22], [-2.83, -0.13, -4.04], [-0.69, 0.2, -2.84]],
 "forces": [[3.01, -7.33, 7.0], [1.29, -0.24, 1.46], [-2.58, -0.09, 4.75], [8.84, 0.4, 0.83], [-5.92, -1.32, -6.85], [-3.69, 0.79, 5.1], [11.19, 3.81, -4.62], [-11.86, -6.43, 9.74], [0.2, 0.26, -0.89], [-1.66, 0.37, 0.34], [3.17, 0.43, 1.32], [-18.0, -3.53, -12.89], [17.31, 4.67, 4.69], [-0.94, 4.99, -4.35], [-2.88, 0.27, -2.24], [-0.09, 2.72, -1.45], [-0.51, 2.98, -1.62], [0.15, -3.94, -2.14], [-0.21, 1.04, 1.81], [0.05, 0.19, 0.17], [2.72, 0.07, -2.34], [0.0, 0.52, -2.48], [1.07, 0.45, -0.47], [1.05, -0.69, 3.6], [-1.73, -0.39, 1.52]]}

C=C[C@@H](N/C=C\[N+](=O)[O-])C(N)=O:

Energy above the relaxed shape: 0.27 eV

{"atoms": ["C", "C", "C", "N", "C", "C", "N", "O", "O", "C", "N", "O", "H", "H", "H", "H", "H", "H", "H", "H", "H"],
 "positions": [[-2.6, -0.05, 0.89], [-2.12, 0.8, 0.03], [-0.66, 1.0, -0.34], [0.19, -0.02, 0.2], [1.36, 0.22, 0.81], [2.21, -0.66, 1.35], [2.0, -2.07, 1.34], [2.8, -2.77, 1.89], [0.93, -2.5, 0.84], [-0.51, 1.19, -1.82], [0.35, 0.37, -2.48], [-1.15, 2.04, -2.4], [-1.95, -0.72, 1.51], [-3.63, -0.15, 1.11], [-2.77, 1.44, -0.58], [-0.36, 1.99, 0.09], [-0.15, -0.99, 0.2], [1.6, 1.28, 0.93], [3.11, -0.36, 1.87], [0.42, 0.46, -3.42], [0.85, -0.37, -1.96]],
 "forces": [[0.69, -1.8, 1.9], [0.16, 1.69, -2.23], [0.08, 0.55, 1.6], [-0.37, -0.52, -0.11], [-0.83, 0.79, -0.09], [1.43, -0.41, 0.63], [-1.99, 0.7, -0.41], [1.18, -0.87, 0.5], [0.65, 0.28, 0.01], [0.23, -0.38, -1.42], [0.03, -0.75, 3.62], [-0.19, 0.29, 0.05], [-0.33, 0.55, -0.56], [-0.69, 0.14, -0.11], [0.3, -0.41, 0.53], [-0.09, -0.7, -0.27], [0.41, 0.47, 0.06], [0.06, -0.36, -0.16], [-0.49, -0.2, -0.35], [0.26, 0.17, -2.52], [-0.48, 0.76, -0.69]]}

C=C[C@@H](NC(C)=O)OC/C=C\CC(C)=O:

Energy above the relaxed shape: 0.38 eV

{"atoms": ["C", "C", "C", "N", "C", "C", "O", "O", "C", "C", "C", "C", "C", "C", "O", "H", "H", "H", "H", "H", "H", "H", "H", "H", "H", "H", "H", "H", "H", "H", "H", "H"],
 "positions": [[0.47, -2.1, -2.43], [1.43, -1.49, -1.76], [1.33, -1.04, -0.33], [1.68, 0.36, -0.23], [2.52, 0.84, 0.73], [2.72, 2.34, 0.71], [3.1, 0.12, 1.53], [0.01, -1.26, 0.12], [-0.11, -1.2, 1.54], [-1.56, -1.1, 1.87], [-2.3, -0.05, 1.51], [-1.74, 1.15, 0.8], [-1.65, 1.04, -0.72], [-2.68, 0.21, -1.43], [-0.77, 1.63, -1.32], [0.61, -2.39, -3.46], [-0.48, -2.33, -1.97], [2.27, -1.3, -2.17], [2.05, -1.57, 0.29], [1.14, 1.01, -0.77], [1.93, 2.85, 0.17], [3.67, 2.55, 0.23], [2.77, 2.7, 1.73], [0.34, -2.09, 1.98], [0.44, -0.34, 1.92], [-2.03, -1.93, 2.38], [-3.36, -0.05, 1.73], [-0.75, 1.4, 1.16], [-2.38, 2.02, 0.99], [-2.5, -0.83, -1.18], [-3.68, 0.47, -1.08], [-2.6, 0.36, -2.5]],
 "forces": [[-0.1, 0.0, 0.11], [-5.6, -1.27, 2.77], [-0.1, -0.06, 0.0], [-0.02, 0.01, -0.04], [0.02, 0.0, 0.01], [0.0, 0.0, -0.03], [0.0, 0.0, 0.0], [0.0, 0.01, 0.05], [0.01, -0.03, 0.0], [0.01, -0.02, 0.0], [-0.01, 0.03, -0.01], [0.0, 0.0, 0.02], [0.04, 0.03, -0.02], [0.01, 0.0, 0.02], [-0.04, -0.03, 0.02], [0.01, 0.0, -0.01], [-0.01, -0.01, -0.03], [5.8, 1.33, -2.88], [0.0, 0.0, 0.0], [0.0, 0.0, 0.01], [0.01, 0.0, 0.0], [-0.01, 0.0, 0.01], [0.0, 0.01, 0.02], [-0.01, 0.01, 0.0], [-0.01, 0.01, 0.0], [0.0, 0.0, 0.0], [0.0, 0.0, 0.0], [0.0, 0.0, -0.01], [0.0, 0.0, 0.0], [0.0, 0.0, 0.0], [-0.01, 0.0, 0.0], [0.0, 0.0, -0.01]]}

O=C(Cl)C(=O)c1ccc(F)cc1:

Energy above the relaxed shape: 2.29 eV

{"atoms": ["O", "C", "Cl", "C", "O", "C", "C", "C", "C", "F", "C", "C", "H", "H", "H", "H"],
 "positions": [[2.23, -1.26, 1.85], [1.19, -0.93, 2.43], [1.08, -0.24, 4.01], [-0.1, -0.99, 1.63], [-1.04, -1.67, 2.27], [-0.15, -0.19, 0.31], [0.92, 0.46, -0.11], [0.75, 1.22, -1.4], [-0.42, 0.9, -2.17], [-0.6, 1.44, -3.27], [-1.48, 0.2, -1.58], [-1.41, -0.42, -0.39], [1.87, 0.74, 0.47], [1.47, 1.87, -1.74], [-2.3, 0.02, -2.13], [-2.18, -0.93, -0.07]],
 "forces": [[-1.98, 0.61, 2.11], [2.17, -0.47, -2.84], [0.13, -0.18, 0.07], [-3.35, -1.6, 3.22], [3.72, 3.13, -3.83], [-3.8, -4.94, 3.69], [2.35, 4.76, -3.39], [-2.91, -3.98, 1.66], [2.64, -0.3, 6.19], [-0.64, 1.83, -4.31], [1.8, 0.13, -0.41], [6.08, 3.55, -0.69], [-1.62, -0.95, -0.69], [1.63, 1.32, -0.87], [-2.83, -0.23, -2.09], [-3.39, -2.67, 2.19]]}

OC/C(O)=C\F:

Energy above the relaxed shape: 0.88 eV

{"atoms": ["O", "C", "C", "O", "C", "F", "H", "H", "H", "H", "H"],
 "positions": [[1.45, -1.18, -0.45], [0.58, -0.59, 0.57], [-0.19, 0.57, -0.14], [0.52, 1.2, -1.01], [-1.42, 0.77, 0.13], [-2.11, 0.07, 1.11], [0.82, -1.83, -0.88], [1.34, -0.05, 1.24], [-0.07, -1.2, 1.12], [1.15, 0.69, -1.32], [-1.97, 1.57, -0.37]],
 "forces": [[-2.59, -1.74, 0.1], [2.51, 3.81, -0.85], [2.31, -4.26, 2.19], [-3.87, 5.87, 0.52], [-3.81, 1.36, 0.56], [0.82, 0.66, -1.01], [1.57, 1.09, 0.46], [-1.12, -1.0, -0.56], [-0.49, -1.25, 0.41], [4.9, -4.09, -2.29], [-0.23, -0.45, 0.47]]}

C=C(Br)CO/C=C\C#N:

Energy above the relaxed shape: 0.24 eV

{"atoms": ["C", "C", "Br", "C", "O", "C", "C", "C", "N", "H", "H", "H", "H", "H", "H"],
 "positions": [[0.8, -1.85, 0.36], [0.7, -1.51, -0.91], [1.64, -2.45, -2.27], [-0.1, -0.38, -1.47], [-0.75, 0.34, -0.46], [0.01, 1.24, 0.17], [-0.37, 1.88, 1.31], [-1.68, 1.61, 1.89], [-2.63, 1.39, 2.42], [0.2, -1.34, 1.09], [1.39, -2.69, 0.7], [-0.86, -0.77, -2.15], [0.56, 0.26, -2.07], [0.97, 1.48, -0.25], [0.22, 2.63, 1.7]],
 "forces": [[-0.21, -0.3, 0.49], [0.24, -0.08, -0.55], [-0.04, 0.07, 0.08], [0.36, -0.3, -0.35], [-0.25, 0.14, 0.09], [-0.5, 0.82, 1.43], [-1.9, -1.96, -1.58], [6.07, 1.3, -2.8], [-5.18, -1.15, 2.7], [0.0, 0.19, 0.11], [0.11, 0.0, -0.11], [-0.14, 0.03, 0.04], [-0.13, 0.08, 0.11], [0.55, -0.03, -0.41], [1.02, 1.2, 0.77]]}